**Electron affinities of radicals, calculated (gas phase, 298.15 K, machine-learned potential, ±1.9 kJ/mol)**

radical: anion | electron affinity (kJ/mol)
- [O]C(=O)c1cnsc1: O=C([O-])c1cnsc1 | 377.1
- [O]C(=O)c1conn1: O=C([O-])c1conn1 | 396.4
- [O]C(=O)c1cnncn1: O=C([O-])c1cnncn1 | 410.4